Computed conformers (isolated molecules, atoms numbered as in the SMILES, hydrogens last, from a machine-learned potential, ±0.4 kJ/mol)

**COCC(=N)CP(C)C**

conformer: shape | ΔE (kJ/mol)
- 1: C1-O2-C3-C4 178°; O2-C3-C4-N5 3°; C3-C4-C6-P7 82°; C4-C6-P7-C8 178°; hydrogen bond N5-H···O2 2.16 Å | 0.00
- 2: C1-O2-C3-C4 82°; O2-C3-C4-N5 12°; C3-C4-C6-P7 85°; C4-C6-P7-C8 -179°; hydrogen bond N5-H···O2 2.25 Å | 0.12
- 3: C1-O2-C3-C4 179°; O2-C3-C4-N5 -5°; C3-C4-C6-P7 -100°; C4-C6-P7-C8 40°; hydrogen bond N5-H···O2 2.15 Å | 2.68
- 4: C1-O2-C3-C4 -84°; O2-C3-C4-N5 -8°; C3-C4-C6-P7 79°; C4-C6-P7-C8 76°; hydrogen bond N5-H···O2 2.23 Å | 2.89
- 5: C1-O2-C3-C4 -84°; O2-C3-C4-N5 -9°; C3-C4-C6-P7 -100°; C4-C6-P7-C8 -59°; hydrogen bond N5-H···O2 2.24 Å | 4.27

**COC(=O)CC=C=CS(C)(=O)=O**

- 1: C1-O2-C3-O4 -6°; O2-C3-C5-C6 -83°; C3-C5-C6-C7 -59°; C7-C8-S9-C10 -106° | 0.00
- 2: C1-O2-C3-O4 -2°; O2-C3-C5-C6 165°; C3-C5-C6-C7 102°; C7-C8-S9-C10 -16° | 2.89
- 3: C1-O2-C3-O4 -1°; O2-C3-C5-C6 163°; C3-C5-C6-C7 -132°; C7-C8-S9-C10 -10° | 7.97

**COCCC(=O)/N=C/[S@](C)=O**

- 1: C1-O2-C3-C4 -177°; O2-C3-C4-C5 59°; C3-C4-C5-O6 67°; C4-C5-N7-C8 100°; N7-C8-S9-C10 -75° | 0.00
- 2: C1-O2-C3-C4 177°; O2-C3-C4-C5 -59°; C3-C4-C5-O6 -71°; C4-C5-N7-C8 -107°; N7-C8-S9-C10 -62° | 1.11
- 3: C1-O2-C3-C4 178°; O2-C3-C4-C5 -59°; C3-C4-C5-O6 -69°; C4-C5-N7-C8 -102°; N7-C8-S9-C10 -39° | 1.44
- 4: C1-O2-C3-C4 179°; O2-C3-C4-C5 180°; C3-C4-C5-O6 -6°; C4-C5-N7-C8 -130°; N7-C8-S9-C10 -43° | 5.61